Calculated reaction enthalpies from bond strengths (isolated molecules, 298.15 K, bond dissociation enthalpies in kJ/mol, ±2 kJ/mol)

CC(=O)OCS(C)=O + S -> CS + CS(=O)COC=O
Broken: C-C in CC(=O)OCS(C)=O 397, S-H in S 380
Formed: C-S in CS 311, C-H in CS(=O)COC=O 414
ΔH = 777 - 725 = 52 kJ/mol